Bond dissociation enthalpies (computed, gas phase, 298.15 K, some bonds left out, from a machine-learned potential, ±0.03 eV)

**CSc1ccc(SCC(C)(CNO)CNC(=O)c2nc[nH]n2)nc1**

bond	radicals formed	bond dissociation enthalpy (eV)
N-O	CSc1ccc(SCC(C)(C[NH])CNC(=O)c2nc[nH]n2)nc1 + hydroxyl radical, [OH]	2.760
C-S	methyl radical, [CH3] + CC(CNO)(CNC(=O)c1nc[nH]n1)CSc1ccc([S])cn1	2.811
C-N	[CH2]C(C)(CNC(=O)c1nc[nH]n1)CSc1ccc(SC)cn1 + [NH]O	3.157
C-S	CSc1ccc([S])nc1 + [CH2]C(C)(CNO)CNC(=O)c1nc[nH]n1	3.163
O-H	CSc1ccc(SCC(C)(CN[O])CNC(=O)c2nc[nH]n2)nc1 + hydrogen atom, [H]	3.184
C-C	CSc1ccc(SC[C](C)CNC(=O)c2nc[nH]n2)nc1 + [CH2]NO	3.499
C-C	CSc1ccc(SC[C](C)CNO)nc1 + [CH2]NC(=O)c1nc[nH]n1	3.514
C-S	CSc1cc[c]nc1 + CC(C[S])(CNO)CNC(=O)c1nc[nH]n1	3.598
N-H	CSc1ccc(SCC(C)(C[N]O)CNC(=O)c2nc[nH]n2)nc1 + hydrogen atom, [H]	3.619
C-C	CSc1ccc(SC[C](CNO)CNC(=O)c2nc[nH]n2)nc1 + methyl radical, [CH3]	3.758
C-S	C[S] + CC(CNO)(CNC(=O)c1nc[nH]n1)CSc1cc[c]cn1	3.768
C-H	[CH2]Sc1ccc(SCC(C)(CNO)CNC(=O)c2nc[nH]n2)nc1 + hydrogen atom, [H]	4.118
C-H	CSc1ccc(S[CH]C(C)(CNO)CNC(=O)c2nc[nH]n2)nc1 + hydrogen atom, [H]	4.139
C-H	CSc1ccc(SCC(C)([CH]NO)CNC(=O)c2nc[nH]n2)nc1 + hydrogen atom, [H]	4.168
C-H	CSc1ccc(SCC(C)([CH]NC(=O)c2nc[nH]n2)CNO)nc1 + hydrogen atom, [H]	4.175
C-H	[CH2]C(CNO)(CNC(=O)c1nc[nH]n1)CSc1ccc(SC)cn1 + hydrogen atom, [H]	4.427
C-N	[CH2]C(C)(CNO)CSc1ccc(SC)cn1 + [NH]C(=O)c1nc[nH]n1	4.476
C-N	CSc1ccc(SCC(C)(C[NH])CNO)nc1 + O=[C]c1nc[nH]n1	4.549
C-H	CSc1[c]nc(SCC(C)(CNO)CNC(=O)c2nc[nH]n2)cc1 + hydrogen atom, [H]	4.618
C-C	CSc1ccc(SCC(C)(CNO)CN[C]=O)nc1 + [c]1nc[nH]n1	4.690
N-H	CSc1ccc(SCC(C)(CNO)CNC(=O)C2=N[N]C=N2)nc1 + hydrogen atom, [H]	4.766
C-H	CSc1[c]cc(SCC(C)(CNO)CNC(=O)c2nc[nH]n2)nc1 + hydrogen atom, [H]	4.844
N-H	CSc1ccc(SCC(C)(C[N]C(=O)c2nc[nH]n2)CNO)nc1 + hydrogen atom, [H]	4.858
C-H	CSc1c[c]c(SCC(C)(CNO)CNC(=O)c2nc[nH]n2)nc1 + hydrogen atom, [H]	4.909
C-H	CSc1ccc(SCC(C)(CNO)CNC(=O)c2n[c][nH]n2)nc1 + hydrogen atom, [H]	5.145

**CSc1cccc(C#Cc2c(N)ccc(S(N)(=O)=O)c2O)c1**

bond	radicals formed	bond dissociation enthalpy (eV)
C-S	methyl radical, [CH3] + Nc1ccc(S(N)(=O)=O)c(O)c1C#Cc1cccc([S])c1	2.965
N-S	CSc1cccc(C#Cc2c(N)ccc([S](=O)=O)c2O)c1 + amino radical, [NH2]	3.285
C-S	C[S] + Nc1ccc(S(N)(=O)=O)c(O)c1C#Cc1c[c]ccc1	3.758
C-S	CSc1cccc(C#Cc2c(O)[c]ccc2N)c1 + N[S](=O)=O	3.930
O-H	CSc1cccc(C#Cc2c(N)ccc(S(N)(=O)=O)c2[O])c1 + hydrogen atom, [H]	3.981
N-H	CSc1cccc(C#Cc2c([NH])ccc(S(N)(=O)=O)c2O)c1 + hydrogen atom, [H]	4.068
C-H	[CH2]Sc1cccc(C#Cc2c(N)ccc(S(N)(=O)=O)c2O)c1 + hydrogen atom, [H]	4.091
N-H	CSc1cccc(C#Cc2c(N)ccc(S([NH])(=O)=O)c2O)c1 + hydrogen atom, [H]	4.586
C-N	CSc1cccc(C#Cc2[c]ccc(S(N)(=O)=O)c2O)c1 + amino radical, [NH2]	4.775
C-H	CSc1[c]ccc(C#Cc2c(N)ccc(S(N)(=O)=O)c2O)c1 + hydrogen atom, [H]	4.889
C-H	CSc1c[c]cc(C#Cc2c(N)ccc(S(N)(=O)=O)c2O)c1 + hydrogen atom, [H]	4.889
C-H	CSc1[c]c(C#Cc2c(N)ccc(S(N)(=O)=O)c2O)ccc1 + hydrogen atom, [H]	4.909
C-H	CSc1cccc(C#Cc2c(N)c[c]c(S(N)(=O)=O)c2O)c1 + hydrogen atom, [H]	4.941
C-H	CSc1cc[c]c(C#Cc2c(N)ccc(S(N)(=O)=O)c2O)c1 + hydrogen atom, [H]	4.950
C-H	CSc1cccc(C#Cc2c(N)[c]cc(S(N)(=O)=O)c2O)c1 + hydrogen atom, [H]	4.976
C-O	CSc1cccc(C#Cc2[c]c(S(N)(=O)=O)ccc2N)c1 + hydroxyl radical, [OH]	5.108
C-C	CSc1c[c]ccc1 + [C]#Cc1c(N)ccc(S(N)(=O)=O)c1O	5.741
C-C	[C]#Cc1cccc(SC)c1 + Nc1[c]c(O)c(S(N)(=O)=O)cc1	6.193

**CSc1cccc(N(C)Cc2cc(C(C)C)ccn2)c1**

bond	radicals formed	bond dissociation enthalpy (eV)
C-N	C[N]c1cccc(SC)c1 + [CH2]c1cc(C(C)C)ccn1	2.735
C-S	methyl radical, [CH3] + CC(C)c1ccnc(CN(C)c2cccc([S])c2)c1	2.927
C-N	CSc1cccc([N]Cc2cc(C(C)C)ccn2)c1 + methyl radical, [CH3]	3.083
C-C	C[CH]c1ccnc(CN(C)c2cccc(SC)c2)c1 + methyl radical, [CH3]	3.373
C-H	CSc1cccc(N(C)[CH]c2cc(C(C)C)ccn2)c1 + hydrogen atom, [H]	3.540
C-H	CSc1cccc(N(C)Cc2cc([C](C)C)ccn2)c1 + hydrogen atom, [H]	3.775
C-S	C[S] + CC(C)c1ccnc(CN(C)c2c[c]ccc2)c1	3.777
C-H	[CH2]N(Cc1cc(C(C)C)ccn1)c1cccc(SC)c1 + hydrogen atom, [H]	3.915
C-C	[CH2]N(C)c1cccc(SC)c1 + CC(C)c1c[c]ncc1	4.012
C-H	[CH2]Sc1cccc(N(C)Cc2cc(C(C)C)ccn2)c1 + hydrogen atom, [H]	4.085
C-N	CSc1c[c]ccc1 + C[N]Cc1cc(C(C)C)ccn1	4.262
C-C	CSc1cccc(N(C)Cc2c[c]ccn2)c1 + isopropyl radical, C[CH]C	4.411
C-H	[CH2]C(C)c1ccnc(CN(C)c2cccc(SC)c2)c1 + hydrogen atom, [H]	4.412
C-H	CSc1cccc(N(C)Cc2cc(C(C)C)c[c]n2)c1 + hydrogen atom, [H]	4.641
C-H	CSc1[c]c(N(C)Cc2cc(C(C)C)ccn2)ccc1 + hydrogen atom, [H]	4.793
C-H	CSc1cccc(N(C)Cc2[c]c(C(C)C)ccn2)c1 + hydrogen atom, [H]	4.857
C-H	CSc1c[c]cc(N(C)Cc2cc(C(C)C)ccn2)c1 + hydrogen atom, [H]	4.861
C-H	CSc1cc[c]c(N(C)Cc2cc(C(C)C)ccn2)c1 + hydrogen atom, [H]	4.879
C-H	CSc1cccc(N(C)Cc2cc(C(C)C)[c]cn2)c1 + hydrogen atom, [H]	4.916
C-H	CSc1[c]ccc(N(C)Cc2cc(C(C)C)ccn2)c1 + hydrogen atom, [H]	4.963

**CSc1cccc(S(=O)(=O)NC2CCN(C(N)=O)C2)n1**

bond	radicals formed	bond dissociation enthalpy (eV)
C-S	methyl radical, [CH3] + NC(=O)N1CCC(NS(=O)(=O)c2cccc([S])n2)C1	3.259
N-S	CSc1cccc([S](=O)=O)n1 + [NH]C1CCN(C(N)=O)C1	3.361
C-S	CSc1ccc[c]n1 + NC(=O)N1CCC(N[S](=O)=O)C1	3.549
C-S	C[S] + NC(=O)N1CCC(NS(=O)(=O)c2ccc[c]n2)C1	3.771
C-N	CSc1cccc(S(=O)(=O)NC2CC[N]C2)n1 + N[C]=O	3.887
C-H	CSc1cccc(S(=O)(=O)NC2[CH]N(C(N)=O)CC2)n1 + hydrogen atom, [H]	3.959
C-H	CSc1cccc(S(=O)(=O)NC2C[CH]N(C(N)=O)C2)n1 + hydrogen atom, [H]	3.966
C-N	CSc1cccc(S([NH])(=O)=O)n1 + NC(=O)N1C[CH]CC1	4.022
C-H	CSc1cccc(S(=O)(=O)N[C]2CCN(C(N)=O)C2)n1 + hydrogen atom, [H]	4.087
C-H	[CH2]Sc1cccc(S(=O)(=O)NC2CCN(C(N)=O)C2)n1 + hydrogen atom, [H]	4.129
C-N	CSc1cccc(S(=O)(=O)NC2CCN([C]=O)C2)n1 + amino radical, [NH2]	4.224
C-H	CSc1cccc(S(=O)(=O)NC2[CH]CN(C(N)=O)C2)n1 + hydrogen atom, [H]	4.273
N-H	CSc1cccc(S(=O)(=O)[N]C2CCN(C(N)=O)C2)n1 + hydrogen atom, [H]	4.470
N-H	CSc1cccc(S(=O)(=O)NC2CCN(C([NH])=O)C2)n1 + hydrogen atom, [H]	4.702
C-H	CSc1c[c]cc(S(=O)(=O)NC2CCN(C(N)=O)C2)n1 + hydrogen atom, [H]	4.883
C-H	CSc1[c]ccc(S(=O)(=O)NC2CCN(C(N)=O)C2)n1 + hydrogen atom, [H]	4.953
C-H	CSc1cc[c]c(S(=O)(=O)NC2CCN(C(N)=O)C2)n1 + hydrogen atom, [H]	5.045

**CSc1cccc2cc(CN)ccc12**

bond	radicals formed	bond dissociation enthalpy (eV)
C-S	methyl radical, [CH3] + NCc1ccc2c([S])cccc2c1	2.817
C-N	[CH2]c1ccc2c(SC)cccc2c1 + amino radical, [NH2]	3.149
C-H	CSc1cccc2cc([CH]N)ccc12 + hydrogen atom, [H]	3.424
C-S	C[S] + NCc1ccc2[c]cccc2c1	3.732
C-H	[CH2]Sc1cccc2cc(CN)ccc12 + hydrogen atom, [H]	4.088
C-C	CSc1cccc2c[c]ccc12 + [CH2]N	4.156
N-H	CSc1cccc2cc(C[NH])ccc12 + hydrogen atom, [H]	4.354
C-H	CSc1cccc2cc(CN)[c]cc12 + hydrogen atom, [H]	4.873
C-H	CSc1cccc2cc(CN)c[c]c12 + hydrogen atom, [H]	4.883
C-H	CSc1c[c]cc2cc(CN)ccc12 + hydrogen atom, [H]	4.885
C-H	CSc1cccc2[c]c(CN)ccc12 + hydrogen atom, [H]	4.901
C-H	CSc1cc[c]c2cc(CN)ccc12 + hydrogen atom, [H]	4.902
C-H	CSc1[c]ccc2cc(CN)ccc12 + hydrogen atom, [H]	4.908

**CSc1ccccc1C(CN)CO**

bond	radicals formed	bond dissociation enthalpy (eV)
C-S	methyl radical, [CH3] + NCC(CO)c1ccccc1[S]	2.764
C-C	CSc1ccccc1[CH]CO + [CH2]N	3.055
C-C	CSc1ccccc1[CH]CN + [CH2]O	3.228
C-S	C[S] + NCC(CO)c1[c]cccc1	3.555
C-N	[CH2]C(CO)c1ccccc1SC + amino radical, [NH2]	3.682
C-H	CSc1ccccc1C([CH]O)CN + hydrogen atom, [H]	3.923
C-H	[CH2]Sc1ccccc1C(CN)CO + hydrogen atom, [H]	3.927
C-H	CSc1ccccc1C([CH]N)CO + hydrogen atom, [H]	3.962
C-H	CSc1ccccc1[C](CN)CO + hydrogen atom, [H]	4.020
C-O	[CH2]C(CN)c1ccccc1SC + hydroxyl radical, [OH]	4.043
N-H	CSc1ccccc1C(C[NH])CO + hydrogen atom, [H]	4.286
C-C	CSc1[c]cccc1 + NC[CH]CO	4.305
O-H	CSc1ccccc1C(CN)C[O] + hydrogen atom, [H]	4.508
C-H	CSc1[c]cccc1C(CN)CO + hydrogen atom, [H]	4.673
C-H	CSc1c[c]ccc1C(CN)CO + hydrogen atom, [H]	4.769
C-H	CSc1cc[c]cc1C(CN)CO + hydrogen atom, [H]	4.771
C-H	CSc1ccc[c]c1C(CN)CO + hydrogen atom, [H]	4.803

**CSc1ccnnn1**

bond	radicals formed	bond dissociation enthalpy (eV)
C-S	methyl radical, [CH3] + [S]c1ccnnn1	3.393
C-S	C[S] + [c]1ccnnn1	3.707
C-H	[CH2]Sc1ccnnn1 + hydrogen atom, [H]	4.155
C-H	CSc1c[c]nnn1 + hydrogen atom, [H]	4.700
C-H	CSc1[c]cnnn1 + hydrogen atom, [H]	4.827

**CSc1ccns1**

bond	radicals formed	bond dissociation enthalpy (eV)
C-S	methyl radical, [CH3] + [S]c1ccns1	2.881
C-S	C[S] + [c]1ccns1	3.926
C-H	[CH2]Sc1ccns1 + hydrogen atom, [H]	4.115
C-H	CSc1c[c]ns1 + hydrogen atom, [H]	4.797
C-H	CSc1[c]cns1 + hydrogen atom, [H]	5.071